Calculated electron affinities of radicals (isolated molecules, 298.15 K, ±2 kJ/mol):

radical	anion	electron affinity (kJ/mol)
[C]#CN1CCN(C=C)CC1	[C-]#CN1CCN(C=C)CC1	206.5
COC1CCN(C([O])=O)C1	COC1CCN(C(=O)[O-])C1	318.1
C1=Nc2c(Cc3cnc(CC4CCCCC4)cn3)cccc2[N]1	c1cc(Cc2cnc(CC3CCCCC3)cn2)c2nc[n-]c2c1	322.5
CC(C)(C)c1ccc2c(c1)[N]C(C=O)=N2	CC(C)(C)c1ccc2nc(C=O)[n-]c2c1	347.9